## Conformers, calculated (gas phase, atoms numbered as in the SMILES, hydrogens last, from a machine-learned potential, ±0.1 kcal/mol)

### C=C[C@H]1[C@H](Cn2cnnn2)C[C@H]2CC[C@H](N)O[C@H]2[C@H]1SC

conformer: shape | relative energy (kcal/mol)
- 1: C1-C2-C3-C4 110°; C3-C4-C5-N6 -73°; C4-C5-N6-C7 -94°; C14-C15-N16-H38 -177°; C18-C19-S20-C21 -86° | 0.00
- 2: C1-C2-C3-C4 107°; C3-C4-C5-N6 169°; C4-C5-N6-C7 -76°; C14-C15-N16-H38 -56°; C18-C19-S20-C21 -167° | 0.62
- 3: C1-C2-C3-C4 28°; C3-C4-C5-N6 51°; C4-C5-N6-C7 71°; C14-C15-N16-H38 -60°; C18-C19-S20-C21 -156° | 0.72
- 4: C1-C2-C3-C4 103°; C3-C4-C5-N6 -68°; C4-C5-N6-C7 -88°; C14-C15-N16-H38 168°; C18-C19-S20-C21 -169° | 1.20
- 5: C1-C2-C3-C4 -15°; C3-C4-C5-N6 -75°; C4-C5-N6-C7 -94°; C14-C15-N16-H38 -56°; C18-C19-S20-C21 -135° | 3.49

### C=C[C@H]1[C@H](Cn2cnnn2)C[C@H]2CC[C@H](N)O[C@@H]2[C@H]1SC

- 1: C1-C2-C3-C4 8°; C3-C4-C5-N6 178°; C4-C5-N6-C7 -77°; C14-C15-N16-H38 -179°; C18-C19-S20-C21 -87°; C2 on C3 axial; C5 on C4 axial; C13 on C12 equatorial; O17 on C18 equatorial; S20 on C19 equatorial; C11 on C12 equatorial; N16 on C15 equatorial; C19 on C18 equatorial | 0.00
- 2: C1-C2-C3-C4 97°; C3-C4-C5-N6 179°; C4-C5-N6-C7 110°; C14-C15-N16-H38 -178°; C18-C19-S20-C21 174°; C2 on C3 axial; C5 on C4 axial; C13 on C12 equatorial; O17 on C18 equatorial; S20 on C19 equatorial; C11 on C12 equatorial; N16 on C15 equatorial; C19 on C18 equatorial | 1.07
- 3: C1-C2-C3-C4 119°; C3-C4-C5-N6 59°; C4-C5-N6-C7 73°; C14-C15-N16-H38 -60°; C18-C19-S20-C21 38°; C2 on C3 axial; C5 on C4 axial; C13 on C12 equatorial; O17 on C18 equatorial; S20 on C19 equatorial; C11 on C12 equatorial; N16 on C15 equatorial; C19 on C18 equatorial | 2.12
- 4: C1-C2-C3-C4 1°; C3-C4-C5-N6 -64°; C4-C5-N6-C7 -91°; C14-C15-N16-H38 -179°; C18-C19-S20-C21 -90°; C2 on C3 axial; C5 on C4 axial; C13 on C12 equatorial; O17 on C18 equatorial; S20 on C19 equatorial; C11 on C12 equatorial; N16 on C15 equatorial; C19 on C18 equatorial | 2.45
- 5: C1-C2-C3-C4 99°; C3-C4-C5-N6 -52°; C4-C5-N6-C7 -94°; C14-C15-N16-H38 -61°; C18-C19-S20-C21 178°; C2 on C3 axial; C5 on C4 axial; C13 on C12 equatorial; O17 on C18 equatorial; S20 on C19 equatorial; C11 on C12 equatorial; N16 on C15 equatorial; C19 on C18 equatorial | 3.46

### C=C[C@H]1[C@H](Cn2cnnn2)C[C@@H]2CC[C@H](N)O[C@@H]2[C@H]1SC

- 1: C1-C2-C3-C4 96°; C3-C4-C5-N6 61°; C4-C5-N6-C7 71°; C14-C15-N16-H38 -59°; C18-C19-S20-C21 -174° | 0.00
- 2: C1-C2-C3-C4 131°; C3-C4-C5-N6 75°; C4-C5-N6-C7 -121°; C14-C15-N16-H38 -179°; C18-C19-S20-C21 -134° | 0.37
- 3: C1-C2-C3-C4 -129°; C3-C4-C5-N6 63°; C4-C5-N6-C7 -113°; C14-C15-N16-H38 -179°; C18-C19-S20-C21 -82° | 0.69
- 4: C1-C2-C3-C4 129°; C3-C4-C5-N6 54°; C4-C5-N6-C7 69°; C14-C15-N16-H38 -59°; C18-C19-S20-C21 -130° | 2.77
- 5: C1-C2-C3-C4 5°; C3-C4-C5-N6 -177°; C4-C5-N6-C7 112°; C14-C15-N16-H38 169°; C18-C19-S20-C21 -65° | 3.64

### C=C[C@H]1[C@H](Cn2cnnn2)C[C@@H]2CC[C@@H](N)O[C@@H]2[C@H]1SC

- 1: C1-C2-C3-C4 120°; C3-C4-C5-N6 -72°; C4-C5-N6-C7 -98°; C14-C15-N16-H38 -52°; C18-C19-S20-C21 -134°; C2 on C3 equatorial; C5 on C4 equatorial; C13 on C12 equatorial; O17 on C18 axial; S20 on C19 axial; C11 on C12 axial; N16 on C15 axial; C19 on C18 equatorial | 0.00
- 2: C1-C2-C3-C4 129°; C3-C4-C5-N6 77°; C4-C5-N6-C7 -123°; C14-C15-N16-H38 176°; C18-C19-S20-C21 -87°; C2 on C3 equatorial; C5 on C4 equatorial; C13 on C12 equatorial; O17 on C18 axial; S20 on C19 axial; C11 on C12 axial; N16 on C15 axial; C19 on C18 equatorial | 0.07
- 3: C1-C2-C3-C4 -33°; C3-C4-C5-N6 80°; C4-C5-N6-C7 -114°; C14-C15-N16-H38 -51°; C18-C19-S20-C21 -132°; C2 on C3 equatorial; C5 on C4 equatorial; C13 on C12 equatorial; O17 on C18 axial; S20 on C19 axial; C11 on C12 axial; N16 on C15 axial; C19 on C18 equatorial | 3.69
- 4: C1-C2-C3-C4 -32°; C3-C4-C5-N6 -63°; C4-C5-N6-C7 -94°; C14-C15-N16-H38 -178°; C18-C19-S20-C21 -135° | 4.44
- 5: C1-C2-C3-C4 117°; C3-C4-C5-N6 64°; C4-C5-N6-C7 -103°; C14-C15-N16-H38 179°; C18-C19-S20-C21 -86° | 5.31

### C=C[C@H]1[C@H](N(C)C)[C@H](Oc2cnsc2)N(C#N)[C@@H]1NN

- 1: C1-C2-C3-C4 8°; C3-C4-N5-C6 -173°; C4-C8-O9-C10 175°; C8-O9-C10-C11 -178°; N15-C18-N19-N20 -54° | 0.00
- 2: C1-C2-C3-C4 9°; C3-C4-N5-C6 -174°; C4-C8-O9-C10 175°; C8-O9-C10-C11 -176°; N15-C18-N19-N20 66° | 0.96
- 3: C1-C2-C3-C4 7°; C3-C4-N5-C6 -174°; C4-C8-O9-C10 173°; C8-O9-C10-C11 -174°; N15-C18-N19-N20 61° | 1.25
- 4: C1-C2-C3-C4 -139°; C3-C4-N5-C6 -50°; C4-C8-O9-C10 -171°; C8-O9-C10-C11 -25°; N15-C18-N19-N20 -56° | 2.71
- 5: C1-C2-C3-C4 8°; C3-C4-N5-C6 -173°; C4-C8-O9-C10 170°; C8-O9-C10-C11 11°; N15-C18-N19-N20 61° | 3.20

### C=C[C@H]1[C@H](N(C)C)[C@@H](Oc2cnsc2)N(C#N)[C@@H]1NN

- 1: C1-C2-C3-C4 -6°; C3-C4-N5-C6 175°; C4-C8-O9-C10 -160°; C8-O9-C10-C11 169°; N15-C18-N19-N20 -58° | 0.00
- 2: C1-C2-C3-C4 -135°; C3-C4-N5-C6 -66°; C4-C8-O9-C10 -146°; C8-O9-C10-C11 153°; N15-C18-N19-N20 -54° | 1.35
- 3: C1-C2-C3-C4 -131°; C3-C4-N5-C6 -68°; C4-C8-O9-C10 -171°; C8-O9-C10-C11 -3°; N15-C18-N19-N20 66° | 2.31
- 4: C1-C2-C3-C4 135°; C3-C4-N5-C6 53°; C4-C8-O9-C10 -137°; C8-O9-C10-C11 -39°; N15-C18-N19-N20 81° | 2.36
- 5: C1-C2-C3-C4 130°; C3-C4-N5-C6 -62°; C4-C8-O9-C10 -146°; C8-O9-C10-C11 151°; N15-C18-N19-N20 88° | 2.55